## Computed geometry (gas phase, Å, at the energy minimum)

25
C10H12O2S
C -1.7504 0.0793 -0.1948
H -0.5844 2.5989 -2.8538
H -2.2876 1.4477 -1.7405
H -0.8229 -2.6866 -1.4954
C 2.7762 -2.0596 0.8154
H 2.2858 -1.8297 2.9044
C 1.9387 -1.9267 1.8877
C 0.2882 2.1445 0.4828
H -2.5031 2.0356 -0.0747
H 3.8523 -2.0941 0.8128
H -0.2589 -1.8166 2.1902
C 0.5700 -1.9295 1.5083
S 1.9081 -2.1857 -0.6509
H -1.6964 -2.4195 0.0317
H 0.9552 3.1190 -1.9701
H -0.2973 2.6043 1.2806
C -0.8858 -2.0707 -0.6031
H 0.5243 1.1289 0.8096
O -2.0771 -0.2574 0.9148
C -0.4851 2.1249 -0.8013
O -1.2022 -0.7529 -1.0986
C 0.3952 -2.0686 0.1574
C -0.0147 2.6423 -1.9360
H 1.2203 2.6930 0.3688
C -1.8486 1.4795 -0.7451
SMILES: C=C(C)CC(=O)OCc1cccs1

24
C7H12N2O3
C -1.1194 -2.1491 1.0445
N 0.6459 0.1411 -1.1916
H 1.1281 1.4456 -2.7463
H -0.8727 -3.0259 1.6462
H -2.0345 -2.3672 0.4994
H 0.0990 -2.6595 -0.6244
H 1.7175 -2.5229 0.9891
H -0.0420 2.5871 -0.1325
H -0.5814 1.3341 -2.3023
H 1.5444 -0.0748 -0.7894
C 0.4331 1.3821 -1.9090
O -2.5605 -1.1615 2.6338
C 1.4581 3.5569 -1.2380
H 1.2481 -1.0348 1.4905
C -1.3962 -1.0090 1.9830
N 1.3337 -1.6405 0.6833
H 1.5402 4.4003 -0.5683
H -2.6527 -0.3947 3.2132
C 0.0200 -1.8290 0.0805
O -1.5546 -0.4139 -1.0460
O -0.6682 -0.0644 2.1692
C -0.3820 -0.6168 -0.7663
H 2.1030 3.5463 -2.1073
C 0.5931 2.5707 -1.0111
SMILES: C=CCNC(=O)[C@@H](N)CC(=O)O

25
C7H13BO3S
C 2.0676 -0.8730 -1.7908
S -1.1761 -0.3870 -0.8964
H 4.0713 -0.1843 -2.5968
C -2.4526 -1.0601 1.4370
H 2.5118 1.7213 -2.1751
O -4.6506 -0.7571 2.6409
H 1.5823 -0.0213 0.1568
C 1.5149 0.2573 -0.8954
H -2.0652 1.0413 2.8758
O -2.9721 0.8181 3.1274
C 2.7396 1.1115 -1.2996
C -1.3890 -0.1861 0.8389
B -3.3947 -0.2741 2.4478
H 3.1962 1.7378 -0.5369
H -5.1289 -0.2429 3.2952
H -0.0761 1.6871 -0.5757
H 4.0350 -0.5984 -0.8739
H 1.9682 -1.8979 -1.4418
C 0.1427 0.8139 -1.1893
H -1.9308 -1.8205 2.0282
C 3.4539 -0.1970 -1.7024
O -0.7389 0.6069 1.4956
H 1.6572 -0.7981 -2.7993
H -3.0196 -1.5857 0.6709
H 0.0538 1.0884 -2.2412
SMILES: O=C(CB(O)O)SCC1CCC1

29
C12H15NS
H 1.1695 -2.4466 2.1892
C -1.7280 -0.2922 -0.7070
H -2.6761 0.9577 0.7913
C -0.3928 -1.7564 0.9296
C 1.1626 1.3384 -0.1826
C 2.4075 1.7929 0.2081
C 3.2147 1.0405 1.0848
H 3.3982 -0.7551 2.2524
C -2.3376 1.0346 -0.2420
S 4.7895 1.6424 1.6266
H 5.1683 2.1673 0.4568
H -3.6494 -1.1180 -1.2300
H -2.4124 -2.3423 -0.9407
C -1.2969 -0.1743 -2.1729
H -1.0691 -2.5784 1.0831
C 0.6770 0.1210 0.3224
C 1.5010 -0.5997 1.2142
C -2.7960 -1.3786 -0.6033
H -1.6166 1.8487 -0.2982
H -2.1548 0.0813 -2.7973
H -3.1934 1.2942 -0.8675
N 0.8282 -1.7379 1.5696
H 0.5738 1.9349 -0.8645
H -0.5383 0.5952 -2.3078
C -0.5380 -0.6400 0.1508
H 2.7718 2.7430 -0.1562
H -3.1520 -1.4858 0.4222
C 2.7716 -0.1680 1.5948
H -0.8824 -1.1186 -2.5262
SMILES: CC(C)(C)c1c[nH]c2cc(S)ccc12

25
C7H15NOSi
C -0.4800 2.3550 -1.4006
H -1.3202 0.0864 0.9246
C -0.8129 -2.9353 -0.6898
Si 2.5793 -0.7270 1.6152
H -2.7894 3.0480 -0.2559
C -0.6994 0.5352 0.1556
C -2.1434 2.4348 0.3696
H -0.0966 1.6888 -2.1708
H 3.5679 -0.1142 0.7071
H 3.1629 -1.9203 2.2579
H -1.4216 -3.6509 -1.2187
H -1.5632 3.0955 1.0255
H -2.7695 1.7968 0.9898
H 1.1559 0.4328 -0.8612
H 0.9696 -3.7494 -1.4754
H 0.2743 -1.5775 1.3067
C 0.5102 -3.0061 -0.8386
H -1.3064 -2.1921 -0.0871
N -1.2972 1.6109 -0.4710
C 0.5042 0.0016 -0.1121
H -1.0912 3.1178 -1.8772
O 1.4678 -2.2391 -0.2609
C 1.0365 -1.1853 0.6230
H 2.1911 0.2525 2.6497
H 0.3714 2.8407 -0.9053
SMILES: C=CO[C@@H]([SiH3])/C=C/N(C)C

30
C10H18O2
C -1.1101 -1.4395 0.3785
H 0.1109 -1.5842 -1.3818
C 1.0393 -0.1868 -0.0297
H -2.8643 -0.1885 0.4257
H 2.0036 -0.2081 -0.5360
C -1.1187 1.0688 0.1972
H -1.9504 -4.8165 0.5464
H -1.6899 1.9293 -0.1576
C 0.2651 -1.4703 -0.3051
H -1.9988 -3.7245 1.9474
H 3.8589 3.4601 -1.2447
C 1.0100 2.3209 -0.1646
H 2.3809 4.3973 -0.9346
C -1.5436 -3.9046 0.9720
H -0.9430 -1.3897 1.4609
O 2.2210 2.3332 -0.8874
C 0.2546 1.0454 -0.4680
H 1.2418 -0.1100 1.0448
H 0.4037 3.1948 -0.4383
H -2.0974 -0.3099 -1.1424
H 3.2245 3.5990 0.4103
H 0.1133 0.9955 -1.5533
H 0.8408 -2.3350 0.0308
C 2.9537 3.5101 -0.6466
H -0.4708 -4.0064 1.1328
H 1.2170 2.3862 0.9137
O -2.6238 -2.8193 -0.8488
C -1.8442 -2.7304 0.0751
C -1.8948 -0.2148 -0.0742
H -0.9894 1.1978 1.2777
SMILES: COC[C@H]1CC[C@H](C(C)=O)CC1